Electron affinities of radicals (calculated, isolated molecules, 298.15 K, machine-learned potential, ±2 kJ/mol):

radical                           anion                              electron affinity (kJ/mol)
CC1CCC(=O)[C](O)C1                CC1CCC(=O)[C-](O)C1                124.1
CC1C[CH]C(=O)C(O)C1               CC1C[CH-]C(=O)C(O)C1               196.1
[O]C1COC(S)C1                     [O-]C1COC(S)C1                     227.4
CC1CCC(=O)C([O])C1                CC1CCC(=O)C([O-])C1                229.7
[CH2]C(=O)OC(CC1CC1)[N+](=O)[O-]  [CH2-]C(=O)OC(CC1CC1)[N+](=O)[O-]  229.9
COC(=O)[C]1c2onnc2SC1N            COC(=O)[C-]1c2onnc2SC1N            251.9
OC1COC([S])C1                     OC1COC([S-])C1                     258.3
OB(O)NC(=S)[N]c1ccc(F)cc1         OB(O)NC(=S)[N-]c1ccc(F)cc1         319.6
OB(O)[N]C(=S)Nc1ccc(F)cc1         OB(O)[N-]C(=S)Nc1ccc(F)cc1         351.0
[C]#CCn1ccc(=O)cc1                [C-]#CCn1ccc(=O)cc1                359.0
[O]B(O)NC(=S)Nc1ccc(F)cc1         [O-]B(O)NC(=S)Nc1ccc(F)cc1         378.6